Computed isomers (isolated molecules, 298.15 K, machine-learned potential, ±0.3 kcal/mol)

**C13H21N5O2**

| isomer | relative enthalpy (kcal/mol) |
| --- | --- |
| Cn1nnnc1C/N=C/[C@@]12CCCO[C@H]1CCOCC2 | 0.0 |
| Cn1nnnc1C/N=C/[C@@]12CCCO[C@@H]1CCOCC2 | 2.5 |
| Cn1nnnc1C/N=C\[C@@]12CCCO[C@H]1CCOCC2 | 4.7 |
| Cn1nnnc1C/N=C\[C@@]12CCCO[C@@H]1CCOCC2 | 9.4 |

**C6H11BO4**

| isomer | relative enthalpy (kcal/mol) |
| --- | --- |
| CO[C@@H]1CC[C@H](B(O)O)C1=O | 0.0 |
| CO[C@@H]1CC[C@@H](B(O)O)C1=O | 0.2 |